Computed enthalpies of isomers (isolated molecules, 298.15 K, ±1.2 kJ/mol)

**C15H25N3O2S2**

| isomer | ΔH relative to the lowest isomer listed (kJ/mol) |
| --- | --- |
| CS(=O)(=O)[C@@H]1CCNC[C@H](CC[C@H]2CCc3sncc3N2)C1 | 9.3 |
| CS(=O)(=O)[C@@H]1CCNC[C@H](CC[C@@H]2CCc3sncc3N2)C1 | 4.6 |
| CS(=O)(=O)[C@@H]1CCNC[C@@H](CC[C@H]2CCc3sncc3N2)C1 | 4.5 |
| CS(=O)(=O)[C@@H]1CCNC[C@@H](CC[C@@H]2CCc3sncc3N2)C1 | 0.0 |

**C11H10O2**

| isomer | ΔH relative to the lowest isomer listed (kJ/mol) |
| --- | --- |
| CC#C[C@@H](C=O)/C=C\c1ccco1 | 7.8 |
| CC#C[C@@H](C=O)/C=C/c1ccco1 | 0.0 |

**C14H23N3S**

| isomer | ΔH relative to the lowest isomer listed (kJ/mol) |
| --- | --- |
| C[C@@H](c1ccns1)N1CN[C@@H]2CCCCC[C@@H]2C1 | 12.7 |
| C[C@@H](c1ccns1)N1CN[C@H]2CCCCC[C@@H]2C1 | 1.9 |
| C[C@@H](c1ccns1)N1CN[C@H]2CCCCC[C@H]2C1 | 1.4 |
| C[C@@H](c1ccns1)N1CN[C@@H]2CCCCC[C@H]2C1 | 0.0 |